Calculated reaction enthalpies from bond strengths (isolated molecules, 298.15 K, bond dissociation enthalpies in kcal/mol, machine-learned potential, ±0.5 kcal/mol)

CC(=O)NC1CC(CO)OC1=O + N → NCO + CC(=O)NC1CCOC1=O; broken C-C in CC(=O)NC1CC(CO)OC1=O 88.3, N-H in N 107.2; formed C-N in NCO 88.1, C-H in CC(=O)NC1CCOC1=O 98.2; ΔH 195.5 - 186.3 = 9.2 kcal/mol

O=CCC(=O)C=CCBr + N → NCC(=O)C=CCBr + C=O; broken C-C in O=CCC(=O)C=CCBr 76.1, N-H in N 107.2; formed C-N in NCC(=O)C=CCBr 80.1, C-H in C=O 88.1; ΔH 183.3 - 168.2 = 15.1 kcal/mol

Oc1csc(Br)n1 + CCl → CBr + Oc1csc(Cl)n1; broken Br-C in Oc1csc(Br)n1 79.2, C-Cl in CCl 83.6; formed Br-C in CBr 70.2, C-Cl in Oc1csc(Cl)n1 93.9; ΔH 162.8 - 164.1 = -1.3 kcal/mol

COc1ccc(C(C)C)cc1 + N → COc1ccc(C(C)CN)cc1 + [H][H]; broken C-H in COc1ccc(C(C)C)cc1 101.5, N-H in N 107.2; formed C-N in COc1ccc(C(C)CN)cc1 86.7, H-H in [H][H] 104.1; ΔH 208.7 - 190.8 = 17.9 kcal/mol